# Computed tautomeric equilibria (isolated molecules, 298.15 K, ±0.5 kcal/mol)

{"tautomer_a": "O=CCOC(=O)c1cccc(C=O)c1", "tautomer_b": "O=Cc1cccc(C(=O)OC=CO)c1", "delta_h_a_to_b_kcal_per_mol": 6.7, "delta_g_a_to_b_kcal_per_mol": 6.4}
{"tautomer_a": "NC(CO)CC=O", "tautomer_b": "NC(C=CO)CO", "delta_h_a_to_b_kcal_per_mol": 4.9, "delta_g_a_to_b_kcal_per_mol": 5.3}
{"tautomer_a": "Nc1ccc(C(CF)C(=O)O)cc1", "tautomer_b": "Nc1ccc(C(CF)=C(O)O)cc1", "delta_h_a_to_b_kcal_per_mol": 20.6, "delta_g_a_to_b_kcal_per_mol": 20.5}
{"tautomer_a": "C=CC(OCC=CCl)C(C)=O", "tautomer_b": "C=CC(OCC=CCl)C(=C)O", "delta_h_a_to_b_kcal_per_mol": 9.5, "delta_g_a_to_b_kcal_per_mol": 10.0}
{"tautomer_a": "C=CC(OCC=CCl)C(C)=O", "tautomer_b": "C=C(O)C(=CC)OCC=CCl", "delta_h_a_to_b_kcal_per_mol": 5.4, "delta_g_a_to_b_kcal_per_mol": 5.6}
{"tautomer_a": "C=CC(OCC=CCl)C(C)=O", "tautomer_b": "C=CC(OCC=CCl)=C(C)O", "delta_h_a_to_b_kcal_per_mol": 6.6, "delta_g_a_to_b_kcal_per_mol": 6.5}
{"tautomer_a": "C=CC(OCC=CCl)C(C)=O", "tautomer_b": "CC=C(OCC=CCl)C(C)=O", "delta_h_a_to_b_kcal_per_mol": -5.3, "delta_g_a_to_b_kcal_per_mol": -5.7}
{"tautomer_a": "CSCC(=O)Nc1cccc(N(C)C)c1", "tautomer_b": "CSCC(O)=Nc1cccc(N(C)C)c1", "delta_h_a_to_b_kcal_per_mol": 13.0, "delta_g_a_to_b_kcal_per_mol": 13.1}
{"tautomer_a": "CSCC(=O)Nc1cccc(N(C)C)c1", "tautomer_b": "CSC=C(O)Nc1cccc(N(C)C)c1", "delta_h_a_to_b_kcal_per_mol": 23.4, "delta_g_a_to_b_kcal_per_mol": 23.2}
{"tautomer_a": "CC(=O)CC(C)S", "tautomer_b": "CC(O)=CC(C)S", "delta_h_a_to_b_kcal_per_mol": 9.8, "delta_g_a_to_b_kcal_per_mol": 10.3}
{"tautomer_a": "CC(=O)CC(C)S", "tautomer_b": "C=C(O)CC(C)S", "delta_h_a_to_b_kcal_per_mol": 11.8, "delta_g_a_to_b_kcal_per_mol": 12.3}
{"tautomer_a": "Nc1ccc2c(O)c[nH]c2c1", "tautomer_b": "NC1=CC=C2C(=O)CN=C2C1", "delta_h_a_to_b_kcal_per_mol": 16.5, "delta_g_a_to_b_kcal_per_mol": 17.0}
{"tautomer_a": "Nc1ccc2c(O)c[nH]c2c1", "tautomer_b": "N=C1C=CC2C(O)=CNC2=C1", "delta_h_a_to_b_kcal_per_mol": 37.7, "delta_g_a_to_b_kcal_per_mol": 39.0}
{"tautomer_a": "Nc1ccc2c(O)c[nH]c2c1", "tautomer_b": "N=C1C=CC2=C(C1)NCC2=O", "delta_h_a_to_b_kcal_per_mol": 15.4, "delta_g_a_to_b_kcal_per_mol": 16.1}
{"tautomer_a": "Nc1ccc2c(O)c[nH]c2c1", "tautomer_b": "N=C1C=c2[nH]cc(O)c2=CC1", "delta_h_a_to_b_kcal_per_mol": 31.1, "delta_g_a_to_b_kcal_per_mol": 31.8}
{"tautomer_a": "N#Cc1oc(N)cc1CN", "tautomer_b": "N#CC1=C(CN)CC(=N)O1", "delta_h_a_to_b_kcal_per_mol": 6.2, "delta_g_a_to_b_kcal_per_mol": 6.4}